Geometry, computed (isolated molecules, Å, at the energy minimum)

20
C4H12NOPSi
C -0.4255 -0.8189 2.7431
H -1.6232 -2.6150 0.5419
H 2.9988 0.5169 -0.3453
H -1.3370 -0.2244 2.8237
P 0.1194 -0.9963 0.9989
H -0.9856 1.1802 0.6839
N -0.5754 1.2037 -1.7420
H 2.2619 -0.4638 -2.4216
H 0.7280 1.3335 1.1337
H 0.3625 -0.3464 3.3280
O -0.0982 1.2744 -3.0672
C -1.4479 -1.5811 0.2470
Si 2.1643 0.7146 -1.5454
H -0.6095 -1.8066 3.1643
H -1.3656 -1.5461 -0.8383
H -2.2976 -0.9700 0.5549
C 0.3891 0.9475 -0.9376
C 0.0188 0.7899 0.5053
H -0.8886 1.4849 -3.5691
H 2.6113 1.9229 -2.2582
SMILES: CP(C)C/C([SiH3])=N/O

20
C4H12NOPSi
H -2.6197 3.1229 0.3813
H -1.3298 -0.2803 3.2203
C -0.3019 -1.9620 -0.3062
Si -1.6845 2.3393 -0.4406
H 1.1025 0.1382 1.1329
H 0.2629 -2.2621 0.5768
H -1.3141 -1.6992 -0.0007
H -2.4244 1.6039 -1.4816
H 1.2342 1.4597 -0.0508
H 2.3025 -1.9084 -1.9408
C -0.7403 1.1444 0.6622
H 2.8553 -0.2860 -1.5331
H 2.5500 -1.4653 -0.2395
C 0.6157 0.6260 0.2895
O -0.7170 -0.1527 2.4923
N -1.4068 0.7884 1.7000
H -0.3632 -2.7987 -1.0014
C 2.2117 -1.1041 -1.2117
H -0.7020 3.2276 -1.0933
P 0.4689 -0.5315 -1.1555
SMILES: CP(C)C/C([SiH3])=N\O

33
C14H18O
H 1.6202 -1.1715 1.7671
C 1.9303 -0.8625 0.7678
C 2.9301 0.6774 -1.3739
H -0.6844 2.3282 0.6382
H -1.1027 0.0527 -1.6882
H -5.0625 -0.9703 0.6443
C -3.1763 0.0309 0.8876
C -2.3928 -1.1135 0.7681
H 1.0786 1.7061 -1.3563
H -2.8651 -2.0871 0.7989
C -2.5339 1.2693 0.8406
C -1.0113 -1.0289 0.6058
H -4.9088 -0.0759 2.1521
C 3.4178 -0.5368 0.7489
C 1.1153 0.3479 0.3177
H 3.6689 0.1105 1.5953
O -0.5776 0.1690 -2.4841
C 0.7553 -0.2051 -2.1888
H 1.7450 -1.7065 0.0988
C 3.8130 0.1398 -0.5298
H 4.0054 -1.4471 0.8808
H 3.2848 1.1356 -2.2904
C -0.3696 0.2082 0.5547
H 0.8091 -1.2525 -1.8721
C 1.4427 0.6942 -1.1527
H -5.1711 0.7910 0.6440
H -0.4369 -1.9406 0.5140
C -4.6620 -0.0616 1.0898
H 1.4541 1.2022 0.9138
H -3.1198 2.1756 0.9267
H 4.8691 0.1932 -0.7651
H 1.2933 -0.1273 -3.1329
C -1.1581 1.3552 0.6795
SMILES: Cc1ccc([C@H]2CCC=C[C@H]2CO)cc1